**Computed proton affinities of CSCC(=O)N(C)C (isolated molecules, 298.15 K, machine-learned potential, ±0.5 kcal/mol)**

ion formed	atom	proton affinity (kcal/mol)
CSCC(=[OH+])N(C)C	O	222.2